**Enthalpies of homolysis, computed (gas phase, 298.15 K, some bonds left out, machine-learned potential, ±1.9 kJ/mol)**

**C=C(C)C1COC(=O)C1**

{"bond": "C-H", "radicals_formed": "[CH]=C(C)C1COC(=O)C1 + [H] (hydrogen atom)", "enthalpy_of_homolysis_kj_per_mol": 467.7}
{"bond": "C-C", "radicals_formed": "C=[C]C1COC(=O)C1 + [CH3] (methyl radical)", "enthalpy_of_homolysis_kj_per_mol": 417.1}
{"bond": "C-H", "radicals_formed": "C=C(C)C1[CH]OC(=O)C1 + [H] (hydrogen atom)", "enthalpy_of_homolysis_kj_per_mol": 405.0}
{"bond": "C-C", "radicals_formed": "C=[C]C + O=C1C[CH]CO1", "enthalpy_of_homolysis_kj_per_mol": 404.8}
{"bond": "C-H", "radicals_formed": "C=C(C)C1[CH]C(=O)OC1 + [H] (hydrogen atom)", "enthalpy_of_homolysis_kj_per_mol": 399.9}
{"bond": "C-H", "radicals_formed": "[CH2]C(=C)C1COC(=O)C1 + [H] (hydrogen atom)", "enthalpy_of_homolysis_kj_per_mol": 371.8}
{"bond": "C-H", "radicals_formed": "C=C(C)[C]1COC(=O)C1 + [H] (hydrogen atom)", "enthalpy_of_homolysis_kj_per_mol": 351.9}

**COC(C)(O)CCl**

{"bond": "O-H", "radicals_formed": "COC(C)([O])CCl + [H] (hydrogen atom)", "enthalpy_of_homolysis_kj_per_mol": 453.7}
{"bond": "C-H", "radicals_formed": "[CH2]C(O)(CCl)OC + [H] (hydrogen atom)", "enthalpy_of_homolysis_kj_per_mol": 430.7}
{"bond": "C-H", "radicals_formed": "COC(C)(O)[CH]Cl + [H] (hydrogen atom)", "enthalpy_of_homolysis_kj_per_mol": 414.3}
{"bond": "C-H", "radicals_formed": "[CH2]OC(C)(O)CCl + [H] (hydrogen atom)", "enthalpy_of_homolysis_kj_per_mol": 409.9}
{"bond": "C-O", "radicals_formed": "CO[C](C)CCl + [OH] (hydroxyl radical)", "enthalpy_of_homolysis_kj_per_mol": 403.1}
{"bond": "C-O", "radicals_formed": "C[O] (methoxy radical) + C[C](O)CCl", "enthalpy_of_homolysis_kj_per_mol": 365.3}
{"bond": "C-C", "radicals_formed": "CO[C](O)CCl + [CH3] (methyl radical)", "enthalpy_of_homolysis_kj_per_mol": 365.1}
{"bond": "C-C", "radicals_formed": "CO[C](C)O + [CH2]Cl", "enthalpy_of_homolysis_kj_per_mol": 361.4}
{"bond": "C-Cl", "radicals_formed": "[CH2]C(C)(O)OC + [Cl] (chlorine atom)", "enthalpy_of_homolysis_kj_per_mol": 359.4}
{"bond": "C-O", "radicals_formed": "[CH3] (methyl radical) + CC([O])(O)CCl", "enthalpy_of_homolysis_kj_per_mol": 356.9}

**C=CC1CCC(=O)O1**

{"bond": "C-H", "radicals_formed": "[CH]=CC1CCC(=O)O1 + [H] (hydrogen atom)", "enthalpy_of_homolysis_kj_per_mol": 467.7}
{"bond": "C-H", "radicals_formed": "C=[C]C1CCC(=O)O1 + [H] (hydrogen atom)", "enthalpy_of_homolysis_kj_per_mol": 457.8}
{"bond": "C-H", "radicals_formed": "C=CC1[CH]CC(=O)O1 + [H] (hydrogen atom)", "enthalpy_of_homolysis_kj_per_mol": 416.0}
{"bond": "C-C", "radicals_formed": "[CH]=C (vinyl radical) + O=C1CC[CH]O1", "enthalpy_of_homolysis_kj_per_mol": 415.4}
{"bond": "C-H", "radicals_formed": "C=CC1C[CH]C(=O)O1 + [H] (hydrogen atom)", "enthalpy_of_homolysis_kj_per_mol": 399.7}
{"bond": "C-H", "radicals_formed": "C=C[C]1CCC(=O)O1 + [H] (hydrogen atom)", "enthalpy_of_homolysis_kj_per_mol": 343.2}

**COCN1C=CNC=C1**

{"bond": "C-H", "radicals_formed": "COCN1C=[C]NC=C1 + [H] (hydrogen atom)", "enthalpy_of_homolysis_kj_per_mol": 413.4}
{"bond": "C-H", "radicals_formed": "COCN1[C]=CNC=C1 + [H] (hydrogen atom)", "enthalpy_of_homolysis_kj_per_mol": 408.4}
{"bond": "C-H", "radicals_formed": "[CH2]OCN1C=CNC=C1 + [H] (hydrogen atom)", "enthalpy_of_homolysis_kj_per_mol": 402.5}
{"bond": "C-H", "radicals_formed": "CO[CH]N1C=CNC=C1 + [H] (hydrogen atom)", "enthalpy_of_homolysis_kj_per_mol": 386.8}
{"bond": "C-O", "radicals_formed": "C[O] (methoxy radical) + [CH2]N1C=CNC=C1", "enthalpy_of_homolysis_kj_per_mol": 328.5}
{"bond": "N-H", "radicals_formed": "COCN1C=C[N]C=C1 + [H] (hydrogen atom)", "enthalpy_of_homolysis_kj_per_mol": 258.9}
{"bond": "C-N", "radicals_formed": "[CH2]OC + C1=CNC=C[N]1", "enthalpy_of_homolysis_kj_per_mol": 199.9}

**O=C(F)CC1CC1**

{"bond": "C-F", "radicals_formed": "O=[C]CC1CC1 + [F] (fluorine atom)", "enthalpy_of_homolysis_kj_per_mol": 509.4}
{"bond": "C-H", "radicals_formed": "O=C(F)CC1[CH]C1 + [H] (hydrogen atom)", "enthalpy_of_homolysis_kj_per_mol": 456.1}
{"bond": "C-H", "radicals_formed": "O=C(F)C[C]1CC1 + [H] (hydrogen atom)", "enthalpy_of_homolysis_kj_per_mol": 450.4}
{"bond": "C-C", "radicals_formed": "[CH2]C(=O)F + [CH]1CC1", "enthalpy_of_homolysis_kj_per_mol": 397.1}
{"bond": "C-C", "radicals_formed": "O=[C]F + [CH2]C1CC1", "enthalpy_of_homolysis_kj_per_mol": 392.6}
{"bond": "C-H", "radicals_formed": "O=C(F)[CH]C1CC1 + [H] (hydrogen atom)", "enthalpy_of_homolysis_kj_per_mol": 375.6}

**C=CCOC(=O)NCC**

{"bond": "C-H", "radicals_formed": "[CH]=CCOC(=O)NCC + [H] (hydrogen atom)", "enthalpy_of_homolysis_kj_per_mol": 466.8}
{"bond": "C-H", "radicals_formed": "C=[C]COC(=O)NCC + [H] (hydrogen atom)", "enthalpy_of_homolysis_kj_per_mol": 458.6}
{"bond": "N-H", "radicals_formed": "C=CCOC(=O)[N]CC + [H] (hydrogen atom)", "enthalpy_of_homolysis_kj_per_mol": 449.2}
{"bond": "C-H", "radicals_formed": "[CH2]CNC(=O)OCC=C + [H] (hydrogen atom)", "enthalpy_of_homolysis_kj_per_mol": 427.3}
{"bond": "C-N", "radicals_formed": "C=CCO[C]=O + CC[NH]", "enthalpy_of_homolysis_kj_per_mol": 424.4}
{"bond": "C-O", "radicals_formed": "C=CC[O] + CCN[C]=O", "enthalpy_of_homolysis_kj_per_mol": 415.1}
{"bond": "C-C", "radicals_formed": "[CH]=C (vinyl radical) + [CH2]OC(=O)NCC", "enthalpy_of_homolysis_kj_per_mol": 414.0}
{"bond": "C-N", "radicals_formed": "C=CCOC([NH])=O + [CH2]C (ethyl radical)", "enthalpy_of_homolysis_kj_per_mol": 401.7}
{"bond": "C-H", "radicals_formed": "C=CCOC(=O)N[CH]C + [H] (hydrogen atom)", "enthalpy_of_homolysis_kj_per_mol": 389.8}
{"bond": "C-C", "radicals_formed": "[CH2]NC(=O)OCC=C + [CH3] (methyl radical)", "enthalpy_of_homolysis_kj_per_mol": 351.6}
{"bond": "C-H", "radicals_formed": "C=C[CH]OC(=O)NCC + [H] (hydrogen atom)", "enthalpy_of_homolysis_kj_per_mol": 344.9}
{"bond": "C-O", "radicals_formed": "[CH2]C=C (allyl radical) + CCNC([O])=O", "enthalpy_of_homolysis_kj_per_mol": 307.8}

**C=Cc1cscc1Cl**

{"bond": "C-C", "radicals_formed": "[CH]=C (vinyl radical) + Clc1[c]csc1", "enthalpy_of_homolysis_kj_per_mol": 502.3}
{"bond": "C-H", "radicals_formed": "C=Cc1cs[c]c1Cl + [H] (hydrogen atom)", "enthalpy_of_homolysis_kj_per_mol": 500.8}
{"bond": "C-H", "radicals_formed": "C=Cc1[c]scc1Cl + [H] (hydrogen atom)", "enthalpy_of_homolysis_kj_per_mol": 491.9}
{"bond": "C-H", "radicals_formed": "[CH]=Cc1cscc1Cl + [H] (hydrogen atom)", "enthalpy_of_homolysis_kj_per_mol": 465.1}
{"bond": "C-H", "radicals_formed": "C=[C]c1cscc1Cl + [H] (hydrogen atom)", "enthalpy_of_homolysis_kj_per_mol": 435.5}
{"bond": "C-Cl", "radicals_formed": "C=Cc1[c]csc1 + [Cl] (chlorine atom)", "enthalpy_of_homolysis_kj_per_mol": 405.1}